Calculated isomers (gas phase, 298.15 K):

C7H11N9S (±1.1 kJ/mol):

isomer: enthalpy above the lowest of these (kJ/mol)
CC(C)N(C)/C(=N/c1nnns1)n1cnnn1: 0.8
CC(C)N(C)/C(=N\c1nnns1)n1cnnn1: 0.0

C13H11NO (±3 kJ/mol):

O=Cc1cncc(Cc2ccccc2)c1: 33.9
CC(=O)c1cncc(-c2ccccc2)c1: 0.0

C17H34N4OSSi (±1.4 kJ/mol):

CC(=O)[C@H]1C[C@H](/N=C\[C@]2(CNN)CCCCS2)[C@](N)([Si](C)(C)C)C1: 31.4
CC(=O)[C@H]1C[C@H](/N=C\[C@]2(CNN)CCCCS2)[C@@](N)([Si](C)(C)C)C1: 30.1
CC(=O)[C@H]1C[C@H](/N=C\[C@@]2(CNN)CCCCS2)[C@@](N)([Si](C)(C)C)C1: 29.5
CC(=O)[C@H]1C[C@@H](/N=C/[C@]2(CNN)CCCCS2)[C@@](N)([Si](C)(C)C)C1: 0.0

C5H10OS2 (±0.8 kJ/mol):

C[S@](=O)[C@H]1CC[C@H]1S: 11.2
C[S@](=O)[C@@H]1CC[C@@H]1S: 7.5
C[S@](=O)[C@H]1CC[C@@H]1S: 3.0
C[S@](=O)[C@@H]1CC[C@H]1S: 0.0

C14H21F3O3 (±4 kJ/mol):

COC(F)(F)[C@H]1CC[C@]2(O[C@H]3CCCO[C@H]3F)CC[C@H]12: 119.0
CC(C)[C@H]1C[C@]2(C(=O)OCOC(F)(F)F)CCCC[C@H]12: 0.0

C11H18O2 (±1 kJ/mol):

COC(=O)[C@H]1CCCCC[C@@H]2C[C@H]21: 25.7
COC(=O)[C@H]1CCCCC[C@H]2C[C@H]21: 19.7
COC(=O)[C@H]1CCCCC[C@H]2C[C@@H]21: 11.9
COC(=O)[C@H]1CCCCC[C@@H]2C[C@@H]21: 0.0

C5H9NO2S (±0.8 kJ/mol):

NC/C(O)=C\C(=O)CS: 16.1
NC/C(O)=C/C(=O)CS: 0.0

C7H7NOS (±0.8 kJ/mol):

c1nc2c(o1)[C@H]1SCC[C@H]21: 138.3
c1nc2c(o1)[C@H]1SCC[C@@H]21: 0.0